# Reaction thermochemistry (calculated, gas phase, 298.15 K, ±0.6 to 1.2 kcal/mol)

reaction,type,reaction enthalpy (kcal/mol)
C#Cc1cnccc1Cc1ccccc1 + ClCl = C#Cc1cnccc1Cc1ccccc1Cl + Cl,chlorination of the aromatic ring,-29.9
C#Cc1cnccc1Cc1ccccc1 + C = C#C + Cc1cnccc1Cc1ccccc1,exchange of groups with methane,8.0
C#Cc1cnccc1Cc1ccccc1 + C = C#Cc1cnccc1C + Cc1ccccc1,exchange of groups with methane,2.5
C#Cc1cnccc1Cc1ccccc1 + ClCl = C#Cc1cnccc1Cc1cccc(Cl)c1 + Cl,chlorination of the aromatic ring,-29.3
C(=Nc1ccc(CNc2ccccc2)cc1)n1cncn1 + [H][H] = c1ccc(NCc2ccc(NCn3cncn3)cc2)cc1,hydrogenation of the C=N bond,-20.5
C(=Nc1ccc(CNc2ccccc2)cc1)n1cncn1 + O[N+](=O)[O-] = O=[N+]([O-])c1ccc(NCc2ccc(N=Cn3cncn3)cc2)cc1 + O,nitration of the aromatic ring with nitric acid,-32.6
C(=Nc1ccc(CNc2ccccc2)cc1)n1cncn1 + O[N+](=O)[O-] = O=[N+]([O-])c1cccc(NCc2ccc(N=Cn3cncn3)cc2)c1 + O,nitration of the aromatic ring with nitric acid,-31.0
ON=CC1CC1B(O)O + ClCl = ON=CC1C(Cl)C1B(O)O + Cl,chlorination of a saturated carbon,-24.7
ON=CC1CC1B(O)O + [H][H] = CC(CC=NO)B(O)O,opening of the three-membered ring with hydrogen,-32.2
ON=CC1CC1B(O)O + C = C=NO + CC1CC1B(O)O,exchange of groups with methane,7.8
ON=CC1CC1B(O)O + [H][H] = ONCC1CC1B(O)O,hydrogenation of the C=N bond,-10.2